Computed isomers (gas phase, 298.15 K)

C8H7NO3S (±1 kJ/mol):

isomer	enthalpy above the lowest of these (kJ/mol)
O=C/C=N/OC(=O)Cc1cccs1	0.0
O=C/C=N\OC(=O)Cc1cccs1	11.6

C4H6N2S (±0.7 kJ/mol):

isomer	enthalpy above the lowest of these (kJ/mol)
N#CC/C=N/CS	0.0
N#CC/C=N\CS	12.2

C11H8N4O2 (±3 kJ/mol):

isomer	enthalpy above the lowest of these (kJ/mol)
O[C@H](c1cnccn1)c1nc2ccncc2o1	0.0
N#CCc1cc(-c2ccc([N+](=O)[O-])cc2)n[nH]1	233.8
N#CCc1cc(-c2ccc([N+](=O)[O-])cc2)[nH]n1	234.2
O=[N+]([O-])/C(=N\c1cnccn1)c1ccccc1	269.2

C10H12O2S (±1 kJ/mol):

isomer	enthalpy above the lowest of these (kJ/mol)
C#CC/C=C/C=C/C=C/S(C)(=O)=O	0.0
C#CC/C=C/C=C\C=C\S(C)(=O)=O	5.6
C#CC/C=C/C=C/C=C\S(C)(=O)=O	9.5
C#CC/C=C/C=C\C=C/S(C)(=O)=O	17.0